Distorted molecules: calculated positions (Å), relaxed positions (Å), forces (kcal/mol/Å, ±0.2) and work on the way back, half of force times distance (kcal/mol); atoms in the order of the SMILES, hydrogens last

# CN(C)/C=N\C(=O)Cc1ccc(Cl)cc1

atom x y z x0 y0 z0 Fx Fy Fz work
C1 0.356 -0.669 -1.700 0.356 -0.669 -1.700 0.2 0.0 0.8 0.0
N2 -0.373 0.414 -2.331 -0.373 0.414 -2.331 0.0 -0.3 0.1 0.0
C3 -0.953 0.145 -3.630 -0.953 0.145 -3.630 0.0 0.6 -0.4 0.0
C4 -0.519 1.620 -1.767 -0.519 1.620 -1.767 0.8 0.7 1.8 0.0
N5 -0.021 2.084 -0.666 -0.021 2.084 -0.666 -0.9 -0.2 -1.8 0.0
C6 1.161 1.650 -0.111 1.161 1.650 -0.111 1.2 -0.9 -0.2 0.0
O7 2.160 1.348 -0.746 2.160 1.348 -0.746 -0.3 0.2 0.0 0.0
C8 1.156 1.637 1.410 1.156 1.637 1.410 -1.5 -0.1 0.4 0.0
C9 0.493 0.365 1.867 0.493 0.365 1.867 -43.4 22.4 -1.6 0.0
C10 1.249 -0.790 2.069 1.249 -0.790 2.069 -8.6 -55.8 12.6 0.0
C11 0.640 -1.998 2.391 0.640 -1.998 2.391 -62.3 28.5 -1.9 0.0
C12 -1.158 -2.061 2.545 -0.743 -2.046 2.509 302.9 -78.7 -6.8 62.4
Cl13 -1.513 -3.548 2.901 -1.513 -3.548 2.901 -59.4 -89.1 24.5 0.0
C14 -1.517 -0.910 2.320 -1.517 -0.910 2.320 -152.6 126.8 -15.4 0.0
C15 -0.894 0.290 1.998 -0.894 0.290 1.998 49.2 22.9 -8.5 0.0
H16 1.428 -0.586 -1.875 1.428 -0.586 -1.875 0.0 -0.1 -0.1 0.0
H17 -0.023 -1.608 -2.098 -0.023 -1.608 -2.098 0.2 0.1 0.0 0.0
H18 0.182 -0.650 -0.625 0.182 -0.650 -0.625 -0.2 -0.2 -0.4 0.0
H19 -1.520 1.011 -3.964 -1.520 1.011 -3.964 0.2 -0.3 0.1 0.0
H20 -0.171 -0.060 -4.361 -0.171 -0.060 -4.361 -0.1 0.0 0.0 0.0
H21 -1.617 -0.717 -3.578 -1.617 -0.717 -3.578 -0.1 -0.2 0.1 0.0
H22 -1.219 2.257 -2.301 -1.219 2.257 -2.301 -0.1 0.2 -0.1 0.0
H23 0.606 2.504 1.771 0.606 2.504 1.771 0.0 -0.2 -0.2 0.0
H24 2.186 1.680 1.754 2.186 1.680 1.754 0.4 -0.1 0.2 0.0
H25 2.324 -0.747 1.960 2.324 -0.747 1.960 1.7 -0.7 0.2 0.0
H26 1.226 -2.890 2.549 1.226 -2.890 2.549 -3.8 -5.2 1.5 0.0
H27 -2.592 -0.968 2.422 -2.592 -0.968 2.422 -22.6 31.7 -5.1 0.0
H28 -1.490 1.176 1.834 -1.490 1.176 1.834 -0.8 -2.3 0.4 0.0

Sum of the work: 62.4 kcal/mol. Energy above the relaxed shape: 79.5 kcal/mol

# COc1ccc([C@@H](O)/C=C/C(=O)CC(=O)O)cc1

atom x y z x0 y0 z0 Fx Fy Fz work
C1 -0.456 4.774 2.601 -0.429 4.754 2.593 33.5 -31.1 -17.4 0.8
O2 -1.629 4.103 2.219 -1.620 4.105 2.187 -4.6 -3.1 -10.9 0.2
C3 -1.504 3.050 1.364 -1.490 3.044 1.353 28.5 3.0 2.4 0.2
C4 -2.687 2.425 1.006 -2.679 2.416 0.981 10.3 -9.3 -12.4 0.2
C5 -2.636 1.341 0.148 -2.646 1.319 0.135 -15.9 -27.4 -17.1 0.5
C6 -1.431 0.819 -0.363 -1.436 0.828 -0.353 -18.6 23.0 20.1 0.3
C7 -1.401 -0.348 -1.295 -1.399 -0.362 -1.284 7.4 -9.9 14.2 0.2
O8 -0.818 -0.020 -2.518 -0.862 -0.035 -2.557 -17.1 36.8 -31.3 0.7
C9 -0.606 -1.445 -0.687 -0.582 -1.466 -0.700 59.1 -18.0 -50.9 1.2
C10 0.527 -1.994 -1.263 0.518 -1.974 -1.263 -45.0 31.1 19.1 0.5
C11 1.282 -3.044 -0.607 1.272 -3.053 -0.599 -8.8 -13.8 32.7 0.2
O12 0.930 -3.517 0.490 0.935 -3.515 0.482 11.4 10.1 -26.5 0.1
C13 2.479 -3.548 -1.371 2.471 -3.577 -1.356 -7.0 -43.4 7.2 0.7
C14 3.490 -4.465 -0.630 3.475 -4.463 -0.631 -11.8 -3.9 10.2 0.1
O15 4.579 -4.684 -1.091 4.553 -4.681 -1.112 -12.3 1.7 5.2 0.1
O16 3.064 -5.017 0.537 3.090 -4.999 0.525 33.2 -0.6 -25.9 0.6
C17 -0.260 1.456 0.021 -0.257 1.462 0.024 -1.6 10.5 5.7 0.0
C18 -0.259 2.573 0.862 -0.272 2.567 0.870 -21.1 1.9 2.8 0.1
H19 0.121 5.189 1.753 0.108 5.168 1.738 -11.6 -2.2 3.7 0.1
H20 0.227 4.076 3.121 0.225 4.071 3.136 -6.3 6.8 -1.3 0.0
H21 -0.743 5.538 3.254 -0.738 5.559 3.251 -9.8 25.2 20.2 0.2
H22 -3.620 2.804 1.351 -3.612 2.801 1.365 -10.1 4.8 6.7 0.0
H23 -3.581 0.831 -0.153 -3.573 0.838 -0.149 17.7 12.7 7.2 0.1
H24 -2.404 -0.743 -1.414 -2.425 -0.734 -1.394 -11.2 0.8 -2.9 0.1
H25 -1.295 0.791 -2.848 -1.249 0.800 -2.828 20.5 -31.0 10.3 0.4
H26 -0.912 -1.837 0.227 -0.916 -1.858 0.254 -14.1 -12.2 34.1 0.6
H27 0.901 -1.617 -2.192 0.871 -1.606 -2.216 0.2 3.2 -8.4 0.1
H28 2.045 -4.140 -2.225 2.085 -4.157 -2.200 11.8 10.1 14.8 0.3
H29 3.056 -2.766 -1.794 3.019 -2.749 -1.803 8.2 20.1 -11.2 0.1
H30 2.230 -4.614 0.785 2.213 -4.627 0.756 -20.7 9.0 1.8 0.1
H31 0.670 1.087 -0.352 0.690 1.092 -0.346 11.7 -3.1 -3.9 0.1
H32 0.683 3.055 1.098 0.659 3.035 1.146 -5.7 -1.9 1.4 0.1

Sum of the work: 9.2 kcal/mol. Energy above the relaxed shape: 9.1 kcal/mol

# O=C(OCBr)OCC(F)F

atom x y z x0 y0 z0 Fx Fy Fz work
O1 -1.236 0.043 0.596 -1.148 -0.052 0.617 37.8 -22.0 0.4 2.7
C2 -0.426 0.193 -0.283 -0.578 0.139 -0.421 -150.0 117.9 -16.6 9.4
O3 -0.747 1.281 -1.331 -0.923 1.033 -1.360 -52.7 -90.1 96.7 14.4
C4 -2.068 1.685 -0.813 -1.997 1.867 -1.012 196.0 229.8 -255.7 53.3
Br5 -1.427 3.419 0.136 -1.400 3.381 0.040 -16.8 -10.9 6.8 -0.3
O6 0.568 -0.354 -0.699 0.503 -0.501 -0.860 130.3 -96.0 -20.7 4.5
C7 1.043 -1.537 0.055 0.965 -1.542 -0.001 -254.3 -97.5 -209.3 16.0
C8 1.634 -1.182 1.077 1.749 -0.982 1.164 -72.0 17.7 472.9 18.2
F9 2.541 -0.568 0.822 2.839 -0.325 0.709 356.0 256.7 -101.9 90.0
F10 2.295 -2.189 1.916 2.178 -2.035 1.905 -59.1 -13.3 -20.9 2.5
H11 -2.712 1.378 -0.212 -2.731 1.343 -0.414 -122.5 -91.0 106.1 -8.0
H12 -2.269 2.462 -2.102 -2.395 2.263 -1.935 -16.2 -60.6 88.2 14.4
H13 0.207 -2.058 0.519 0.131 -2.130 0.374 -16.9 -22.2 -37.7 4.2
H14 1.754 -2.020 -0.489 1.627 -2.151 -0.607 23.5 -42.8 -57.4 4.7
H15 0.987 -0.288 1.970 1.178 -0.310 1.801 16.8 -75.7 -50.6 6.7

Sum of the work: 232.7 kcal/mol. Energy above the relaxed shape: 232.9 kcal/mol